Heats of reaction (calculated, gas phase, 298.15 K, machine-learned potential, ±0.8 kcal/mol):

| reaction | heat of reaction (kcal/mol) |
| --- | --- |
| CSCCC(Cl)(Br)Cc1ccccc1 + Cl (hydrogen chloride) = CSCCC(Br)Cc1ccccc1 + ClCl (chlorine) | 27.3 |
| CC(C)(C)C(CCBr)NC(=O)c1ccccc1 = C=CC(NC(=O)c1ccccc1)C(C)(C)C + Br (hydrogen bromide) | 16.6 |
| CC(C)C(O)C(=O)OCC(O)O = CC(C)C(O)C(=O)OCC=O + O (water) | 9.9 |
| NC(=O)Oc1nnno1 = N#COc1nnno1 + O (water) | 47.6 |
| C=CCNS(=O)(=O)c1ccc(Cl)c(C(F)(F)F)c1 + Cl (hydrogen chloride) = C=CCNS(=O)(=O)c1cccc(C(F)(F)F)c1 + ClCl (chlorine) | 25.7 |
| Cc1ccccc1 (toluene) + N#CCCC=S = N#CCCC(=S)c1ccccc1 + C (methane) | -9.3 |